Tautomers (computed, isolated molecules, 298.15 K, ±0.5 kcal/mol)

tautomer A: tautomer B | ΔH (A to B) (kcal/mol) | ΔG (A to B) (kcal/mol)
COC(=O)c1cc(=S)[nH]o1: COC(=O)c1cc(S)no1 | -10.6 | -10.7
COc1cc(=N)[nH]o1: COc1cc(N)no1 | -17.2 | -17.3
COc1cc(=N)o[nH]1: COc1cc(N)on1 | -16.8 | -17.0
COC1=NOC(=N)C1: COc1cc(N)on1 | -6.6 | -6.6
COc1cc(N=C(C)O)no1: COc1cc(NC(C)=O)no1 | -11.0 | -11.6
C=C(O)N=c1cc(OC)o[nH]1: COc1cc(NC(C)=O)no1 | -38.1 | -39.1
C=C(O)Nc1cc(OC)on1: COc1cc(NC(C)=O)no1 | -23.9 | -24.6
COc1cc(=NC(C)=O)[nH]o1: COc1cc(NC(C)=O)no1 | -14.8 | -15.2
C=C(O)Oc1cc(OC)no1: COc1cc(OC(C)=O)on1 | -25.9 | -26.0
COc1cc(=S)[nH]o1: COc1cc(S)no1 | -7.3 | -7.7